Computed bond lengths and angles of CC[C@H]1CN[C@](CN)(C(=O)OC)[C@H](NC(=O)c2nnno2)C[C@H]1Cl (gas phase, atoms numbered as in the SMILES, hydrogens last)

bond	length (Å)
C1-C2	1.522
C2-C3	1.529
C3-C4	1.549
C4-N5	1.448
N5-C6	1.447
C6-C7	1.545
C7-N8	1.456
C6-C9	1.528
C9=O10	1.211
C9-O11	1.331
O11-C12	1.434
C6-C13	1.547
C13-N14	1.456
N14-C15	1.340
C15=O16	1.218
C15-C17	1.501
C17:N18	1.297
N18:N19	1.376
N19:N20	1.250
N20:O21	1.418
C13-C22	1.528
C22-C23	1.526
C23-Cl24	1.808
C23-C3	1.525
O21:C17	1.318
C1-H25	1.092
C1-H26	1.089
C1-H27	1.089
C2-H28	1.092
C2-H29	1.092
C3-H30	1.098
C4-H31	1.092
C4-H32	1.092
N5-H33	1.011
C7-H34	1.095
C7-H35	1.086
N8-H36	1.009
N8-H37	1.012
C12-H38	1.083
C12-H39	1.087
C12-H40	1.087
C13-H41	1.088
N14-H42	1.010
C22-H43	1.093
C22-H44	1.091
C23-H45	1.087

angle	value (degrees)
C1-C2-C3	114.4
C2-C3-C4	110.9
C2-C3-C23	113.2
C4-C3-C23	115.2
C3-C4-N5	120.2
C4-N5-C6	119.1
N5-C6-C7	106.5
N5-C6-C9	108.9
N5-C6-C13	113.8
C7-C6-C9	108.3
C7-C6-C13	109.0
C9-C6-C13	110.2
C6-C7-N8	109.7
C6-C9-O10	124.8